Computed conformers of C=C(C)[C@H]1CC[C@H](CCl)C1=O (isolated molecules, atoms numbered as in the SMILES, hydrogens last, machine-learned potential, ±0.4 kJ/mol)

conformer: shape, ΔE (kJ/mol)
1: C1-C2-C4-C5 -9°; C6-C7-C8-Cl9 -57°, 0.0
2: C1-C2-C4-C5 116°; C6-C7-C8-Cl9 -58°, 0.2
3: C1-C2-C4-C5 117°; C6-C7-C8-Cl9 65°, 1.0
4: C1-C2-C4-C5 -9°; C6-C7-C8-Cl9 65°, 1.3
5: C1-C2-C4-C5 -10°; C6-C7-C8-Cl9 -54°, 2.9